# Computed geometry and vibrations (gas phase, Å, at the energy minimum)

## O=C(O)CCO, C3H6O3

Vibrational wavenumbers, cm⁻¹: 57, 166, 247, 357, 486, 525, 542, 633, 680, 823, 893, 978, 1081, 1108, 1164, 1225, 1262, 1328, 1403, 1427, 1438, 1461, 1514, 1801, 3031, 3060, 3108, 3115, 3768, 3803
Zero-point energy: 60.7 kcal/mol
Entropy at 298.15 K (vibrations below 60 cm^-1 counted as 60): 331.3 J/(mol K)
Rotational constants (GHz): 7.649, 2.424, 2.000

12
O=C(O)CCO
C -0.37 1.07 0.00
C 0.68 -1.18 0.21
C 0.09 -0.15 -0.74
H 1.03 -2.04 -0.37
O -0.77 2.05 -0.82
H 1.55 -0.75 0.72
O -0.27 -1.67 1.13
O -0.40 1.19 1.21
H -0.77 -0.56 -1.26
H 0.81 0.16 -1.50
H -1.07 2.78 -0.27
H -0.50 -0.92 1.69

## CN(CC(F)(F)F)C(=O)CF, C5H7F4NO

Vibrational wavenumbers, cm⁻¹: 44, 67, 76, 106, 127, 163, 214, 256, 303, 324, 388, 431, 484, 534, 539, 598, 665, 723, 790, 846, 952, 1005, 1048, 1072, 1128, 1158, 1205, 1219, 1269, 1302, 1315, 1344, 1398, 1427, 1453, 1479, 1493, 1502, 1508, 1535, 1736, 3055, 3080, 3088, 3131, 3164, 3165, 3174
Zero-point energy: 81.6 kcal/mol
Entropy at 298.15 K (vibrations below 60 cm^-1 counted as 60): 441.8 J/(mol K)
Rotational constants (GHz): 1.552, 0.813, 0.654

18
CN(CC(F)(F)F)C(=O)CF
H 1.59 0.27 -0.46
C -0.94 1.04 -0.36
C 1.04 -0.30 0.27
N -0.24 0.31 0.55
H -0.21 -0.36 2.52
O -2.10 1.34 -0.19
H -0.09 0.67 -2.32
C 0.91 -1.72 -0.26
H -0.88 2.25 -2.08
F 0.31 -2.53 0.61
H -1.54 0.76 2.11
C -0.95 -0.08 1.76
F 2.12 -2.22 -0.52
C -0.24 1.51 -1.63
H 1.63 -0.35 1.18
F 0.20 -1.75 -1.39
F 1.00 2.08 -1.38
H -1.61 -0.93 1.59